**Bond lengths and angles (computed, isolated molecules, atoms numbered as in the SMILES, hydrogens last)**

C=CN(C)CCO:

bond: length (Å)
C1=C2: 1.339
C2-N3: 1.390
N3-C4: 1.448
N3-C5: 1.458
C5-C6: 1.517
C6-O7: 1.412
C1-H8: 1.078
C1-H9: 1.079
C2-H10: 1.083
C4-H11: 1.088
C4-H12: 1.086
C4-H13: 1.097
C5-H14: 1.089
C5-H15: 1.098
C6-H16: 1.095
C6-H17: 1.089
O7-H18: 0.963

angle: value (degrees)
C1-C2-N3: 127.0
C2-N3-C4: 115.8
C2-N3-C5: 116.0
C4-N3-C5: 114.6
N3-C5-C6: 110.7
C5-C6-O7: 110.7

C=CN(C)CO:

bond: length (Å)
C1=C2: 1.341
C2-N3: 1.387
N3-C4: 1.453
N3-C5: 1.432
C5-O6: 1.418
C1-H7: 1.081
C1-H8: 1.078
C2-H9: 1.083
C4-H10: 1.093
C4-H11: 1.088
C4-H12: 1.088
C5-H13: 1.087
C5-H14: 1.091
O6-H15: 0.961

angle: value (degrees)
C1-C2-N3: 127.7
C2-N3-C4: 116.0
C2-N3-C5: 116.9
C4-N3-C5: 115.1
N3-C5-O6: 114.2

C=CN(C)COC:

bond: length (Å)
C1=C2: 1.341
C2-N3: 1.380
N3-C4: 1.444
N3-C5: 1.430
C5-O6: 1.412
O6-C7: 1.414
C1-H8: 1.079
C1-H9: 1.078
C2-H10: 1.083
C4-H11: 1.090
C4-H12: 1.087
C4-H13: 1.095
C5-H14: 1.088
C5-H15: 1.094
C7-H16: 1.086
C7-H17: 1.095
C7-H18: 1.092

angle: value (degrees)
C1-C2-N3: 126.6
C2-N3-C4: 118.2
C2-N3-C5: 119.6
C4-N3-C5: 116.9
N3-C5-O6: 115.0
C5-O6-C7: 112.7

C=CN(C)COC(F)(F)F:

bond: length (Å)
C1=C2: 1.336
C2-N3: 1.392
N3-C4: 1.448
N3-C5: 1.402
C5-O6: 1.469
O6-C7: 1.332
C7-F8: 1.342
C7-F9: 1.321
C7-F10: 1.343
C1-H11: 1.079
C1-H12: 1.078
C2-H13: 1.082
C4-H14: 1.093
C4-H15: 1.088
C4-H16: 1.087
C5-H17: 1.087
C5-H18: 1.087

angle: value (degrees)
C1-C2-N3: 126.3
C2-N3-C4: 117.6
C2-N3-C5: 116.9
C4-N3-C5: 116.6
N3-C5-O6: 109.4
C5-O6-C7: 115.0
O6-C7-F8: 112.6
O6-C7-F9: 109.1
O6-C7-F10: 112.7
F8-C7-F9: 108.2
F8-C7-F10: 106.1
F9-C7-F10: 108.0

C=CN(C)CS(C)(=O)=O:

bond: length (Å)
C1=C2: 1.340
C2-N3: 1.382
N3-C4: 1.449
N3-C5: 1.423
C5-S6: 1.809
S6-C7: 1.767
S6=O8: 1.435
S6=O9: 1.436
C1-H10: 1.079
C1-H11: 1.078
C2-H12: 1.084
C4-H13: 1.086
C4-H14: 1.089
C4-H15: 1.092
C5-H16: 1.092
C5-H17: 1.089
C7-H18: 1.087
C7-H19: 1.088
C7-H20: 1.087

angle: value (degrees)
C1-C2-N3: 126.3
C2-N3-C4: 118.4
C2-N3-C5: 118.5
C4-N3-C5: 118.8
N3-C5-S6: 115.5
C5-S6-C7: 104.3
C5-S6-O8: 107.1
C5-S6-O9: 107.6
C7-S6-O8: 108.8
C7-S6-O9: 107.7
O8-S6-O9: 120.2

C=CN(C)CSC:

bond: length (Å)
C1=C2: 1.341
C2-N3: 1.382
N3-C4: 1.444
N3-C5: 1.435
C5-S6: 1.825
S6-C7: 1.802
C1-H8: 1.078
C1-H9: 1.079
C2-H10: 1.084
C4-H11: 1.087
C4-H12: 1.089
C4-H13: 1.095
C5-H14: 1.090
C5-H15: 1.090
C7-H16: 1.087
C7-H17: 1.089
C7-H18: 1.087

angle: value (degrees)
C1-C2-N3: 126.8
C2-N3-C4: 117.6
C2-N3-C5: 118.0
C4-N3-C5: 116.5
N3-C5-S6: 116.9
C5-S6-C7: 99.8